**Bond dissociation enthalpy by substituent (calculated, gas phase, 298.15 K, from a machine-learned potential, ±0.03 eV)**

| substituent | molecule | product | bond dissociation enthalpy (eV) |
| --- | --- | --- | --- |
| 4-methylphenyl | Cc1ccc(C(=O)C(=O)C(=O)O)cc1 | Cc1ccc([C]=O)cc1 + O=[C]C(=O)O | 3.099 |
| H | O=CC(=O)C(=O)O | [CH]=O + O=[C]C(=O)O | 2.985 |
| cyano | N#CC(=O)C(=O)C(=O)O | N#C[C]=O + O=[C]C(=O)O | 2.921 |
| 4-cyanophenyl | N#Cc1ccc(C(=O)C(=O)C(=O)O)cc1 | N#Cc1ccc([C]=O)cc1 + O=[C]C(=O)O | 3.070 |
| acetamido | CC(=O)NC(=O)C(=O)C(=O)O | CC(=O)N[C]=O + O=[C]C(=O)O | 3.287 |
| carboxymethyl | O=C(O)CC(=O)C(=O)C(=O)O | O=[C]CC(=O)O + O=[C]C(=O)O | 3.202 |
| acetoxy | CC(=O)OC(=O)C(=O)C(=O)O | CC(=O)O[C]=O + O=[C]C(=O)O | 3.330 |
| chloromethyl | O=C(O)C(=O)C(=O)CCl | O=[C]C(=O)O + O=[C]CCl | 3.048 |
| methylthio | CSC(=O)C(=O)C(=O)O | CS[C]=O + O=[C]C(=O)O | 2.977 |